Calculated positions (Å) and forces (eV/Å, ±0.009), a distorted molecule. Atoms in the order of the SMILES, hydrogens last

c1csc(COCOCC2CC2)c1

Energy above the relaxed shape: 6.98 eV

atom,x (Å),y (Å),z (Å),Fx (eV/Å),Fy (eV/Å),Fz (eV/Å)
C1,2.92,3.42,0.28,-8.27,-2.11,-7.05
C2,2.85,3.83,-1.11,-16.05,-10.57,14.44
S3,1.43,3.10,-1.89,0.49,0.38,2.02
C4,0.80,2.46,-0.35,2.04,0.69,0.79
C5,-0.45,1.68,-0.29,-3.28,-0.25,-0.51
O6,-0.36,0.37,-0.99,-3.96,4.48,-1.26
C7,0.47,-0.44,-0.41,6.53,0.87,-6.06
O8,0.28,-0.68,0.79,-2.20,-3.03,9.13
C9,-0.95,-1.43,1.16,-0.20,0.96,-2.74
C10,-1.14,-2.83,0.49,11.90,3.50,4.76
C11,-2.36,-3.29,0.46,-9.05,-6.38,-1.18
C12,-1.65,-2.97,-0.85,-5.62,9.11,4.99
C13,1.68,2.70,0.73,0.55,0.23,-2.75
H14,3.56,3.71,0.90,5.88,2.44,5.11
H15,3.45,4.14,-1.57,15.17,8.28,-11.77
H16,-1.35,2.18,-0.88,2.02,-0.88,1.35
H17,-0.81,1.53,0.81,0.84,0.25,-2.01
H18,0.49,-1.29,-1.06,0.16,-1.27,-0.62
H19,1.52,0.09,-0.51,-1.22,-1.35,0.41
H20,-1.01,-1.36,2.22,0.21,-0.49,0.54
H21,-1.78,-0.81,0.74,0.22,-0.24,0.36
H22,-0.22,-3.48,0.87,-2.16,1.02,-1.21
H23,-2.65,-4.43,0.53,0.77,2.44,0.40
H24,-3.19,-2.64,0.69,-0.11,-0.03,0.09
H25,-1.23,-3.61,-1.33,4.48,-7.81,-6.30
H26,-2.02,-2.02,-1.26,0.54,-0.84,-0.34
H27,1.48,2.23,1.71,0.32,0.62,-0.60